Conformers (computed, isolated molecules, atoms numbered as in the SMILES, hydrogens last, from a machine-learned potential, ±0.1 kcal/mol)

C/N=C/C=C\c1ccc(N)cc1:

| conformer | shape | energy above the lowest (kcal/mol) |
| --- | --- | --- |
| 1 | N2-C3-C4-C5 174°; C4-C5-C6-C7 -39°; C8-C9-N10-H21 -25° | 0.00 |
| 2 | N2-C3-C4-C5 -174°; C4-C5-C6-C7 38°; C8-C9-N10-H21 -158° | 0.04 |
| 3 | N2-C3-C4-C5 179°; C4-C5-C6-C7 -90°; C8-C9-N10-H21 -156° | 3.79 |

C/N=C\C=C/c1ccc(N)cc1:

| conformer | shape | energy above the lowest (kcal/mol) |
| --- | --- | --- |
| 1 | N2-C3-C4-C5 -165°; C4-C5-C6-C7 -149°; C8-C9-N10-H21 158° | 0.00 |
| 2 | N2-C3-C4-C5 -166°; C4-C5-C6-C7 -149°; C8-C9-N10-H21 -26° | 0.05 |
| 3 | N2-C3-C4-C5 57°; C4-C5-C6-C7 -159°; C8-C9-N10-H21 -26° | 1.70 |

C#CCCSSCc1ccc(Cl)cc1:

| conformer | shape | energy above the lowest (kcal/mol) |
| --- | --- | --- |
| 1 | C2-C3-C4-S5 -178°; C3-C4-S5-S6 60°; C4-S5-S6-C7 88°; S5-S6-C7-C8 -60°; S6-C7-C8-C9 105° | 0.00 |
| 2 | C2-C3-C4-S5 178°; C3-C4-S5-S6 -179°; C4-S5-S6-C7 90°; S5-S6-C7-C8 -58°; S6-C7-C8-C9 -76° | 1.27 |
| 3 | C2-C3-C4-S5 -66°; C3-C4-S5-S6 -178°; C4-S5-S6-C7 -92°; S5-S6-C7-C8 59°; S6-C7-C8-C9 79° | 1.27 |
| 4 | C2-C3-C4-S5 -62°; C3-C4-S5-S6 -60°; C4-S5-S6-C7 97°; S5-S6-C7-C8 65°; S6-C7-C8-C9 -99° | 1.28 |
| 5 | C2-C3-C4-S5 179°; C3-C4-S5-S6 74°; C4-S5-S6-C7 -109°; S5-S6-C7-C8 66°; S6-C7-C8-C9 -102° | 1.33 |